## Calculated enthalpies of isomers (gas phase, 298.15 K)

### C14H28N3O2P (±4 kJ/mol)

| isomer | ΔH relative to the lowest isomer listed (kJ/mol) |
| --- | --- |
| CCC(C)(C)[C@@H]1C[C@@H](C)N[C@H]1[P@](C/C=N/O)CC(N)=O | 0.0 |
| COC[P@@](CC(C)(C)C)[C@@H]1NCC[C@H](CO)CN1C#N | 67.3 |

### C8H16N2O (±0.9 kJ/mol)

| isomer | ΔH relative to the lowest isomer listed (kJ/mol) |
| --- | --- |
| CC(=O)N[C@@H]1C[N@@]1C(C)(C)C | 0.0 |
| CC(=O)N[C@@H]1C[N@]1C(C)(C)C | 10.3 |

### C17H15F (±1.2 kJ/mol)

| isomer | ΔH relative to the lowest isomer listed (kJ/mol) |
| --- | --- |
| C=C(/C=C/c1ccc(F)cc1)Cc1ccccc1 | 0.0 |
| C=C(/C=C\c1ccc(F)cc1)Cc1ccccc1 | 16.5 |

### C10H19N3OS (±1 kJ/mol)

| isomer | ΔH relative to the lowest isomer listed (kJ/mol) |
| --- | --- |
| O=CN([C@@H]1CCCNC1)[C@@H]1CCSCN1 | 0.0 |
| O=CN([C@@H]1CCCNC1)[C@H]1CCSCN1 | 3.8 |

### C6H7NO7 (±3 kJ/mol)

| isomer | ΔH relative to the lowest isomer listed (kJ/mol) |
| --- | --- |
| CC(=O)OCC(=O)OC(=O)C[N+](=O)[O-] | 0.0 |
| COC(=O)CC(=O)OC(=O)C[N+](=O)[O-] | 4.1 |

### C17H26F2N2OS2 (±1.4 kJ/mol)

| isomer | ΔH relative to the lowest isomer listed (kJ/mol) |
| --- | --- |
| CS[C@@]1(C(F)F)CCC[C@@H](CCC[C@]2(C)c3nnoc3C[C@@H]2S)C1 | 0.0 |
| CS[C@@]1(C(F)F)CCC[C@@H](CCC[C@]2(C)c3nnoc3C[C@H]2S)C1 | 1.1 |
| CS[C@@]1(C(F)F)CCC[C@H](CCC[C@@]2(C)c3nnoc3C[C@H]2S)C1 | 2.4 |
| CS[C@@]1(C(F)F)CCC[C@@H](CCC[C@@]2(C)c3nnoc3C[C@H]2S)C1 | 9.2 |

### C10H17NO (±0.9 kJ/mol)

| isomer | ΔH relative to the lowest isomer listed (kJ/mol) |
| --- | --- |
| C1CC[C@@H]2NC[C@@H]3OC[C@@H]3[C@H]2C1 | 0.0 |
| C1CC[C@@H]2NC[C@@H]3OC[C@@H]3[C@@H]2C1 | 19.2 |
| C1CC[C@@H]2NC[C@H]3OC[C@@H]3[C@@H]2C1 | 58.8 |
| C1CC[C@@H]2NC[C@@H]3OC[C@H]3[C@@H]2C1 | 65.1 |

### C9H12OS (±0.9 kJ/mol)

| isomer | ΔH relative to the lowest isomer listed (kJ/mol) |
| --- | --- |
| O[C@@H]1CC[C@H](c2cccs2)C1 | 0.0 |
| O[C@@H]1CC[C@@H](c2cccs2)C1 | 0.2 |